Conformers, computed (isolated molecules, atoms numbered as in the SMILES, hydrogens last, from a machine-learned potential, ±0.1 kcal/mol)

CCO/C(=N\c1cc(Cl)c(C(=O)O)s1)[C@@H]1CCCOC1

conformer: shape, relative energy (kcal/mol)
1: C1-C2-O3-C4 -180°; C2-O3-C4-N5 -166°; C4-N5-C6-C7 179°; C8-C10-C11-O12 0°; C10-C11-O13-H27 -180°; C4 on C15 equatorial, 0.00
2: C1-C2-O3-C4 -180°; C2-O3-C4-N5 -169°; C4-N5-C6-C7 180°; C8-C10-C11-O12 -180°; C10-C11-O13-H27 0°; C4 on C15 equatorial, 1.00
3: C1-C2-O3-C4 134°; C2-O3-C4-N5 37°; C4-N5-C6-C7 52°; C8-C10-C11-O12 0°; C10-C11-O13-H27 -180°; C4 on C15 axial, 2.75
4: C1-C2-O3-C4 153°; C2-O3-C4-N5 22°; C4-N5-C6-C7 64°; C8-C10-C11-O12 -179°; C10-C11-O13-H27 -180°; C4 on C15 equatorial, 3.32
5: C1-C2-O3-C4 -152°; C2-O3-C4-N5 51°; C4-N5-C6-C7 51°; C8-C10-C11-O12 -1°; C10-C11-O13-H27 -180°; C4 on C15 equatorial, 4.55

CCO/C(=N/c1ccc(C(=O)O)c(C(=O)OC)c1)c1nccnn1

1: C1-C2-O3-C4 -179°; C2-O3-C4-N5 -3°; C4-N5-C6-C7 130°; C8-C9-C10-O11 -163°; C9-C10-O12-H32 -178°, 0.00
2: C1-C2-O3-C4 84°; C2-O3-C4-N5 -3°; C4-N5-C6-C7 123°; C8-C9-C10-O11 167°; C9-C10-O12-H32 178°, 1.18
3: C1-C2-O3-C4 83°; C2-O3-C4-N5 -2°; C4-N5-C6-C7 -67°; C8-C9-C10-O11 161°; C9-C10-O12-H32 178°, 1.23
4: C1-C2-O3-C4 180°; C2-O3-C4-N5 3°; C4-N5-C6-C7 68°; C8-C9-C10-O11 -20°; C9-C10-O12-H32 7°; hydrogen bond O12-H···O15 1.62 Å, 1.40
5: C1-C2-O3-C4 -179°; C2-O3-C4-N5 -2°; C4-N5-C6-C7 -67°; C8-C9-C10-O11 33°; C9-C10-O12-H32 180°, 1.74

CCO/C(=N\c1ccc(C(=O)O)c(C(=O)OC)c1)c1nccnn1

1: C1-C2-O3-C4 -65°; C2-O3-C4-N5 153°; C4-N5-C6-C7 55°; C8-C9-C10-O11 -160°; C9-C10-O12-H32 -178°, 0.00
2: C1-C2-O3-C4 -65°; C2-O3-C4-N5 153°; C4-N5-C6-C7 49°; C8-C9-C10-O11 20°; C9-C10-O12-H32 -6°; hydrogen bond O12-H···O15 1.63 Å, 0.48
3: C1-C2-O3-C4 -159°; C2-O3-C4-N5 163°; C4-N5-C6-C7 128°; C8-C9-C10-O11 -37°; C9-C10-O12-H32 -179°, 0.65
4: C1-C2-O3-C4 -123°; C2-O3-C4-N5 -157°; C4-N5-C6-C7 63°; C8-C9-C10-O11 159°; C9-C10-O12-H32 177°, 1.00
5: C1-C2-O3-C4 67°; C2-O3-C4-N5 -156°; C4-N5-C6-C7 82°; C8-C9-C10-O11 -32°; C9-C10-O12-H32 -179°, 1.14